Calculated electron affinities of radicals (isolated molecules, 298.15 K, ±0.5 kcal/mol):

radical: anion | electron affinity (kcal/mol)
C=CC1CN(C[O])CCO1: C=CC1CN(C[O-])CCO1 | 52.5
C=CC1CN([NH])CCO1: C=CC1CN([NH-])CCO1 | 8.9
C=CC1CN([O])CCO1: C=CC1CN([O-])CCO1 | 19.0
C=CC1CN([S])CCO1: C=CC1CN([S-])CCO1 | 35.3